**Proton affinities, calculated (isolated molecules, 298.15 K, from a machine-learned potential, ±0.5 kcal/mol)**

CCc1nc(SC)cs1

| ion formed | atom | proton affinity (kcal/mol) |
| --- | --- | --- |
| CCc1[nH+]c(SC)cs1 | N | 223.6 |
| CCc1nc([SH+]C)cs1 | S | 202.4 |

CCc1nc([N+](=O)[O-])cs1

| ion formed | atom | proton affinity (kcal/mol) |
| --- | --- | --- |
| CCc1[nH+]c([N+](=O)[O-])cs1 | N | 209.0 |

CCc1nccs1

| ion formed | atom | proton affinity (kcal/mol) |
| --- | --- | --- |
| CCc1[nH+]ccs1 | N | 221.7 |

CN(C)c1csc(C(=O)O)n1

| ion formed | atom | proton affinity (kcal/mol) |
| --- | --- | --- |
| C[NH+](C)c1csc(C(=O)O)n1 | N | 215.7 |
| CN(C)c1csc(C(O)=[OH+])n1 | O | 205.4 |
| CN(C)c1csc(C(=O)[OH2+])n1 | O | 184.1 |

CN(C)c1csc(C(N)=O)n1

| ion formed | atom | proton affinity (kcal/mol) |
| --- | --- | --- |
| CN(C)c1csc(C(N)=O)[nH+]1 | N | 219.8 |
| C[NH+](C)c1csc(C(N)=O)n1 | N | 217.2 |
| CN(C)c1csc(C(N)=[OH+])n1 | O | 214.9 |

CN(C)c1csc(Cc2ccccc2)n1

| ion formed | atom | proton affinity (kcal/mol) |
| --- | --- | --- |
| CN(C)c1csc(Cc2ccccc2)[nH+]1 | N | 230.0 |
| C[NH+](C)c1csc(Cc2ccccc2)n1 | N | 224.1 |

CN(C)c1csc(Cl)n1

| ion formed | atom | proton affinity (kcal/mol) |
| --- | --- | --- |
| C[NH+](C)c1csc(Cl)n1 | N | 217.8 |
| CN(C)c1csc(Cl)[nH+]1 | N | 216.2 |

CN(C)c1csc(F)n1

| ion formed | atom | proton affinity (kcal/mol) |
| --- | --- | --- |
| C[NH+](C)c1csc(F)n1 | N | 216.6 |
| CN(C)c1csc(F)[nH+]1 | N | 211.1 |

CN(C)c1csc(N(C)C)n1

| ion formed | atom | proton affinity (kcal/mol) |
| --- | --- | --- |
| CN(C)c1csc(N(C)C)[nH+]1 | N | 232.0 |
| CN(C)c1nc([NH+](C)C)cs1 | N | 228.7 |
| CN(C)c1csc([NH+](C)C)n1 | N | 217.3 |

CN(C)c1csc(N)n1

| ion formed | atom | proton affinity (kcal/mol) |
| --- | --- | --- |
| CN(C)c1csc(N)[nH+]1 | N | 225.8 |
| C[NH+](C)c1csc(N)n1 | N | 225.7 |
| CN(C)c1csc([NH3+])n1 | N | 204.1 |

CN(C)c1csc([N+](=O)[O-])n1

| ion formed | atom | proton affinity (kcal/mol) |
| --- | --- | --- |
| C[NH+](C)c1csc([N+](=O)[O-])n1 | N | 210.7 |
| CN(C)c1csc([N+](=O)[O-])[nH+]1 | N | 209.1 |

CN(C)c1cscn1

| ion formed | atom | proton affinity (kcal/mol) |
| --- | --- | --- |
| C[NH+](C)c1cscn1 | N | 220.6 |